## Acidities, calculated (isolated molecules, 298.15 K, from a machine-learned potential, ±0.03 eV)

### CC(C1CCOCC1)C1CCCC1S

| ion formed | atom | deprotonation enthalpy (eV) |
| --- | --- | --- |
| CC(C1CCOCC1)C1CCCC1[S-] | S | 15.047 |

### CC(C1CCOc2nn[nH]c2CC1)C1CCc2cccnc21

| ion formed | atom | deprotonation enthalpy (eV) |
| --- | --- | --- |
| CC(C1CCOc2nn[n-]c2CC1)C1CCc2cccnc21 | N | 14.639 |

### CC(C1CN1)[Si](C)(C)C

| ion formed | atom | deprotonation enthalpy (eV) |
| --- | --- | --- |
| CC(C1C[N-]1)[Si](C)(C)C | N | 16.621 |

### CC(C=NO)OC1CC1

| ion formed | atom | deprotonation enthalpy (eV) |
| --- | --- | --- |
| CC(C=N[O-])OC1CC1 | O | 15.533 |

### CC(C=NO)c1cnnc(CCO)n1

| ion formed | atom | deprotonation enthalpy (eV) |
| --- | --- | --- |
| CC(C=N[O-])c1cnnc(CCO)n1 | O | 14.895 |
| CC(C=NO)c1cnnc(CC[O-])n1 | O | 16.004 |